Calculated forces (kcal/mol/Å, ±0.2) and positions (Å), distorted molecules. Atoms in the order of the SMILES, hydrogens last

C=C/C=C/C=C/C=C/[Si](C)(C)C:

Energy above the relaxed shape: 36.6 kcal/mol

{"atoms": ["C", "C", "C", "C", "C", "C", "C", "C", "Si", "C", "C", "C", "H", "H", "H", "H", "H", "H", "H", "H", "H", "H", "H", "H", "H", "H", "H", "H", "H", "H"],
 "forces": [[7.0, 62.2, 12.1], [7.8, -70.6, 49.2], [8.5, 62.5, 4.9], [-30.8, 10.5, -122.1], [30.9, -67.1, 91.9], [-14.4, 27.3, -55.9], [28.1, -46.6, 61.5], [-21.5, 36.2, -41.9], [-31.8, 37.6, 25.3], [90.6, -4.6, 94.6], [35.6, 48.8, -61.4], [48.4, -16.5, 23.8], [-4.7, -42.6, -10.5], [-1.9, -3.3, -4.2], [-1.0, 24.7, -3.8], [-2.8, -29.2, -4.1], [6.0, 31.8, 18.2], [-9.0, 22.4, -4.9], [-3.1, -8.7, 3.5], [-6.9, 16.3, -4.9], [5.4, -29.2, 9.5], [-49.8, -28.8, -9.3], [-5.0, 34.4, -18.3], [-5.0, -28.3, -78.7], [3.6, -40.5, 48.9], [-29.4, 9.0, 7.3], [-13.3, -26.6, -5.6], [-29.6, 19.8, 9.9], [-1.4, 8.8, 5.0], [-10.5, -9.9, -39.9]],
 "positions": [[-1.003, 2.264, -6.498], [-0.771, 2.556, -5.215], [-0.635, 1.459, -4.151], [-0.369, 1.688, -2.793], [-0.34, 0.688, -1.884], [-0.077, 0.91, -0.53], [0.021, -0.106, 0.415], [0.34, 0.08, 1.76], [0.468, -1.299, 3.007], [1.803, -2.379, 2.533], [0.77, -0.496, 4.702], [-1.173, -2.231, 3.05], [-1.09, 1.315, -6.895], [-1.06, 3.101, -7.183], [-0.63, 3.522, -4.806], [-0.729, 0.485, -4.537], [-0.337, 2.698, -2.527], [-0.327, -0.39, -2.161], [0.066, 1.954, -0.228], [0.003, -1.166, 0.089], [0.346, 1.192, 1.967], [2.844, -1.803, 2.589], [1.923, -3.278, 3.255], [1.653, -2.833, 1.649], [0.84, -1.19, 5.446], [0.021, 0.224, 4.91], [1.677, 0.187, 4.733], [-1.961, -1.601, 3.322], [-1.104, -3.095, 3.726], [-1.354, -2.679, 2.124]]}

C=C(CO/C=C/F)OC(F)(F)F:

Energy above the relaxed shape: 19.3 kcal/mol

{"atoms": ["C", "C", "C", "O", "C", "C", "F", "O", "C", "F", "F", "F", "H", "H", "H", "H", "H", "H"],
 "forces": [[-0.6, 0.1, 1.5], [-1.9, 0.4, -8.0], [-0.5, -0.6, -0.2], [1.0, 0.8, 0.9], [-0.9, -0.6, -0.7], [-0.1, 0.1, -0.2], [0.2, 0.1, 0.1], [29.9, 2.1, 0.8], [33.9, -17.8, -19.6], [12.4, -3.4, -23.3], [14.9, -21.9, -5.0], [-89.2, 41.7, 51.6], [-0.1, -0.2, 0.7], [0.9, -0.7, 0.4], [-0.4, 0.0, 0.2], [0.1, -0.2, 0.2], [0.3, 0.0, 0.6], [0.1, 0.0, 0.1]],
 "positions": [[1.381, 1.065, -0.93], [0.771, 0.469, 0.083], [-0.498, -0.317, 0.014], [-0.967, -0.319, -1.312], [-2.121, -1.001, -1.515], [-2.829, -1.654, -0.596], [-3.958, -2.281, -0.976], [1.178, 0.444, 1.412], [2.312, 1.073, 1.786], [2.452, 0.887, 3.084], [2.272, 2.382, 1.551], [3.604, 0.491, 1.05], [0.926, 0.984, -1.903], [2.297, 1.619, -0.822], [-1.24, 0.132, 0.683], [-0.31, -1.34, 0.356], [-2.442, -0.974, -2.545], [-2.616, -1.754, 0.455]]}

CCSCC(=O)O:

Energy above the relaxed shape: 128.1 kcal/mol

{"atoms": ["C", "C", "S", "C", "C", "O", "O", "H", "H", "H", "H", "H", "H", "H", "H"],
 "forces": [[-99.5, -173.5, 154.3], [-58.9, 44.5, -48.2], [74.4, -32.3, -37.8], [19.0, -39.8, 102.3], [-255.6, -11.8, 82.1], [163.1, 22.1, -108.4], [143.8, 36.6, -19.4], [48.6, 64.6, -142.4], [84.1, 33.1, 24.5], [-27.8, 17.9, -18.8], [-7.3, 31.8, 4.8], [23.6, 8.1, 26.8], [40.8, -19.9, -59.9], [-39.4, 64.6, 32.4], [-108.9, -46.1, 7.9]],
 "positions": [[-0.34, 0.007, -2.113], [-0.477, 0.924, -0.951], [-1.589, 0.507, 0.456], [-0.449, -0.843, 0.954], [1.148, -0.275, 1.521], [1.912, -0.111, 0.722], [0.962, 0.289, 2.753], [-0.104, 0.174, -3.017], [-1.587, -0.567, -2.372], [0.349, -0.851, -1.764], [-1.057, 1.678, -1.446], [0.46, 1.364, -0.758], [-1.049, -1.013, 2.019], [-0.114, -1.844, 0.309], [2.08, 0.832, 2.79]]}

FC/C=C\C=C/CF:

Energy above the relaxed shape: 8.8 kcal/mol

{"atoms": ["F", "C", "C", "C", "C", "C", "C", "F", "H", "H", "H", "H", "H", "H", "H", "H"],
 "forces": [[0.0, -0.1, -0.1], [0.1, 1.0, 0.3], [0.0, -0.3, -0.2], [-3.0, 1.8, 0.9], [-113.8, 92.3, 17.1], [-1.9, 2.2, 0.1], [-0.6, -0.4, 0.3], [0.0, -0.1, 0.1], [-0.4, -0.3, -0.2], [-0.1, -0.8, 0.7], [0.1, 0.0, 0.1], [0.5, 0.3, -0.3], [118.5, -95.5, -18.7], [0.3, -0.3, 0.0], [0.2, 0.0, 0.2], [0.0, 0.3, -0.3]],
 "positions": [[2.179, 0.0, -3.104], [2.103, 0.138, -1.722], [0.874, 0.904, -1.375], [-0.028, 0.583, -0.435], [0.025, -0.585, 0.431], [-0.875, -0.904, 1.374], [-2.103, -0.138, 1.724], [-2.169, 0.01, 3.106], [3.0, 0.675, -1.407], [2.117, -0.86, -1.292], [0.728, 1.809, -1.952], [-0.864, 1.258, -0.307], [0.76, -1.179, 0.317], [-0.727, -1.808, 1.951], [-3.001, -0.677, 1.419], [-2.122, 0.857, 1.288]]}

C=COCC(=C)[SiH3]:

Energy above the relaxed shape: 101.2 kcal/mol

{"atoms": ["C", "C", "O", "C", "C", "C", "Si", "H", "H", "H", "H", "H", "H", "H", "H", "H", "H"],
 "forces": [[166.8, 107.4, 124.8], [-141.6, 24.7, -54.0], [91.2, -75.3, 34.0], [11.8, 200.0, -138.3], [225.1, -129.9, 120.0], [130.6, 85.2, -46.5], [-95.8, 41.2, -85.5], [-30.6, -116.8, -61.1], [-33.1, 40.7, -13.3], [-20.0, -12.2, -17.1], [-212.1, -52.9, 93.4], [-4.6, 1.2, -46.5], [-13.1, 0.3, -4.2], [-120.7, -52.0, 25.0], [3.4, 9.3, 25.7], [46.8, -62.6, 15.4], [-4.2, -8.2, 28.2]],
 "positions": [[-2.469, 1.759, -0.816], [-1.17, 1.984, -0.124], [-0.337, 1.098, 0.239], [-0.5, -0.366, -0.039], [0.481, -1.152, 0.254], [0.32, -2.374, 0.886], [2.43, -0.455, 0.247], [-2.656, 0.94, -1.284], [-2.941, 2.65, -0.984], [-0.827, 2.95, 0.316], [-1.344, -0.51, 0.275], [-0.628, -0.369, -1.082], [1.197, -2.956, 1.177], [-0.59, -2.662, 1.037], [2.803, 0.703, 0.985], [3.162, -1.575, 0.195], [2.61, 0.072, -1.23]]}

CO[C@@H](O)COC(F)(F)F:

Energy above the relaxed shape: 6.3 kcal/mol

{"atoms": ["C", "O", "C", "O", "C", "O", "C", "F", "F", "F", "H", "H", "H", "H", "H", "H", "H"],
 "forces": [[-28.8, -19.4, -7.7], [6.4, 11.3, -15.1], [-18.6, -57.3, -12.1], [-9.8, 28.4, 0.9], [32.9, -15.4, 13.3], [4.0, 17.2, 44.7], [10.9, -0.7, -38.7], [-3.6, 5.3, 9.1], [3.2, 3.0, 9.5], [-13.0, -13.1, -14.1], [12.6, 26.7, 20.4], [9.7, 0.1, -2.6], [4.1, -11.3, 1.5], [13.3, 16.4, -3.6], [6.6, 1.5, -2.3], [-14.9, -3.9, 1.3], [-14.9, 11.1, -4.7]],
 "positions": [[-0.069, -0.234, -2.911], [-0.363, -0.617, -1.558], [0.12, 0.349, -0.623], [-0.564, 1.512, -0.706], [-0.08, -0.395, 0.664], [0.508, 0.429, 1.654], [0.39, 0.014, 2.959], [1.004, -1.17, 3.11], [-0.889, -0.155, 3.285], [0.967, 0.903, 3.767], [-0.482, -1.058, -3.578], [0.999, -0.156, -3.048], [-0.543, 0.733, -3.159], [1.17, 0.48, -0.79], [-1.482, 1.342, -0.454], [-1.12, -0.556, 0.864], [0.489, -1.35, 0.648]]}